Geometry of CC(C)(C)[C@@H](O)Cc1cccnc1, C11H17NO, computed (gas phase, Å, at the energy minimum)

30
CC(C)(C)[C@@H](O)Cc1cccnc1
C 1.006 -0.730 -2.509
H 1.556 1.085 0.214
H -1.155 -1.070 2.390
H -2.574 2.351 2.040
C 3.505 -1.231 -1.600
C -1.715 2.192 1.388
H -0.327 0.388 2.951
H -0.840 2.644 1.847
H 0.016 -0.533 -2.906
C 2.454 -1.240 -0.692
C -2.761 0.115 0.515
H -0.541 1.099 -0.709
C 1.163 -0.982 -1.145
C -1.241 0.012 2.496
H -2.715 -0.970 0.428
H -2.071 0.211 3.175
C -0.310 0.529 0.201
H 0.190 -1.509 0.678
H -3.629 0.359 1.127
O 0.827 1.100 0.838
H 4.519 -1.430 -1.283
H 2.627 -1.448 0.355
C 3.231 -0.963 -2.934
H -2.927 0.534 -0.480
H 4.026 -0.946 -3.668
N 2.001 -0.717 -3.396
C -0.014 -0.916 -0.214
H -0.890 -1.335 -0.708
C -1.502 0.696 1.156
H -1.910 2.704 0.444

Rotational constants (GHz): 1.922, 0.400, 0.380